Conformers of CC(=O)Nc1ccc2c(CO)c[nH]c2c1, calculated (isolated molecules, atoms numbered as in the SMILES, hydrogens last, ±0.1 kcal/mol)

| conformer | shape | energy above the lowest (kcal/mol) |
| --- | --- | --- |
| 1 | C1-C2-N4-C5 -177°; C2-N4-C5-C6 179°; C8-C9-C10-O11 -60°; C9-C10-O11-H24 -46° | 0.00 |
| 2 | C1-C2-N4-C5 177°; C2-N4-C5-C6 -177°; C8-C9-C10-O11 76°; C9-C10-O11-H24 -32° | 0.98 |
| 3 | C1-C2-N4-C5 176°; C2-N4-C5-C6 -176°; C8-C9-C10-O11 63°; C9-C10-O11-H24 -174° | 1.73 |
| 4 | C1-C2-N4-C5 176°; C2-N4-C5-C6 7°; C8-C9-C10-O11 61°; C9-C10-O11-H24 47° | 2.28 |
| 5 | C1-C2-N4-C5 177°; C2-N4-C5-C6 2°; C8-C9-C10-O11 -77°; C9-C10-O11-H24 42° | 2.87 |